# Calculated reaction enthalpies from bond strengths (isolated molecules, 298.15 K, bond dissociation enthalpies in kJ/mol, ±2 kJ/mol)

Nc1csc(Cl)n1 + CCl (chloromethane) -> C (methane) + Nc1nc(Cl)sc1Cl; broken H-C in Nc1csc(Cl)n1 499, C-Cl in CCl (chloromethane) 350; formed H-C in C (methane) 438, C-Cl in Nc1nc(Cl)sc1Cl 415; ΔH 849 - 853 = -4 kJ/mol

CC(C)(C)C1C=CCC=C1 + Cl (hydrogen chloride) -> CCl (chloromethane) + CC(C)C1C=CCC=C1; broken C-C in CC(C)(C)C1C=CCC=C1 362, Cl-H in Cl (hydrogen chloride) 431; formed C-Cl in CCl (chloromethane) 350, C-H in CC(C)C1C=CCC=C1 405; ΔH 793 - 755 = 38 kJ/mol